Conformers (calculated, isolated molecules, atoms numbered as in the SMILES, hydrogens last, machine-learned potential, ±0.1 kcal/mol)

**O=C(Oc1[nH]nc2ccccc12)[C@H]1CNCO1**

conformer: shape | energy above the lowest (kcal/mol)
1: O1-C2-O3-C4 2°; C2-O3-C4-N5 -4°; O1-C2-C13-C14 -79°; hydrogen bond N5-H···O1 2.07 Å | 0.00
2: O1-C2-O3-C4 3°; C2-O3-C4-N5 -8°; O1-C2-C13-C14 -81°; hydrogen bond N5-H···O1 2.08 Å | 0.03
3: O1-C2-O3-C4 -1°; C2-O3-C4-N5 -1°; O1-C2-C13-C14 103°; hydrogen bond N5-H···O1 2.07 Å | 0.46
4: O1-C2-O3-C4 2°; C2-O3-C4-N5 -6°; O1-C2-C13-C14 -98°; hydrogen bond N5-H···O1 2.08 Å | 0.60
5: O1-C2-O3-C4 1°; C2-O3-C4-N5 -2°; O1-C2-C13-C14 95°; hydrogen bond N5-H···O1 2.07 Å | 0.64

**O=C(Oc1c(CNc2ccco2)c[nH]c1Cl)c1cccnn1**

1: O1-C2-O3-C4 -2°; C2-O3-C4-C5 68°; C4-C5-C6-N7 -95°; C5-C6-N7-C8 -75°; C6-N7-C8-C9 -27°; hydrogen bond N7-H···O1 2.16 Å | 0.00
2: O1-C2-O3-C4 -1°; C2-O3-C4-C5 73°; C4-C5-C6-N7 -91°; C5-C6-N7-C8 171°; C6-N7-C8-C9 15°; hydrogen bond N7-H···O1 2.16 Å | 0.01
3: O1-C2-O3-C4 7°; C2-O3-C4-C5 88°; C4-C5-C6-N7 -55°; C5-C6-N7-C8 -179°; C6-N7-C8-C9 -11° | 0.25
4: O1-C2-O3-C4 -26°; C2-O3-C4-C5 -86°; C4-C5-C6-N7 61°; C5-C6-N7-C8 -161°; C6-N7-C8-C9 23° | 0.67
5: O1-C2-O3-C4 -16°; C2-O3-C4-C5 -55°; C4-C5-C6-N7 -37°; C5-C6-N7-C8 -68°; C6-N7-C8-C9 18° | 0.77

**O=C(Oc1c(OC(F)(F)F)ccc2ccccc12)c1nnns1**

1: O1-C2-O3-C4 1°; C2-O3-C4-C5 73°; C4-C5-O6-C7 102°; C5-O6-C7-F8 -176°; O1-C2-C19-N20 172° | 0.00
2: O1-C2-O3-C4 -6°; C2-O3-C4-C5 -75°; C4-C5-O6-C7 -99°; C5-O6-C7-F8 -62°; O1-C2-C19-N20 -9° | 0.55
3: O1-C2-O3-C4 -1°; C2-O3-C4-C5 -107°; C4-C5-O6-C7 99°; C5-O6-C7-F8 58°; O1-C2-C19-N20 -169° | 0.80
4: O1-C2-O3-C4 -4°; C2-O3-C4-C5 -108°; C4-C5-O6-C7 98°; C5-O6-C7-F8 -62°; O1-C2-C19-N20 -5° | 1.13

**O=C(Oc1c[nH]cn1)c1nn[nH]n1**

1: O1-C2-O3-C4 -1°; C2-O3-C4-C5 1°; O1-C2-C9-N10 0° | 0.00
2: O1-C2-O3-C4 0°; C2-O3-C4-C5 -1°; O1-C2-C9-N10 175° | 0.20
3: O1-C2-O3-C4 -6°; C2-O3-C4-C5 107°; O1-C2-C9-N10 -177° | 1.77
4: O1-C2-O3-C4 6°; C2-O3-C4-C5 -101°; O1-C2-C9-N10 1° | 1.85

**O=C(Oc1c[nH]nn1)[C@H]1CCCOC1**

1: O1-C2-O3-C4 1°; C2-O3-C4-C5 -3°; O1-C2-C9-C10 -113°; C2 on C9 equatorial | 0.00
2: O1-C2-O3-C4 -1°; C2-O3-C4-C5 1°; O1-C2-C9-C10 -14°; C2 on C9 equatorial | 0.09
3: O1-C2-O3-C4 0°; C2-O3-C4-C5 2°; O1-C2-C9-C10 124°; C2 on C9 equatorial | 0.59
4: O1-C2-O3-C4 -170°; C2-O3-C4-C5 -123°; O1-C2-C9-C10 -42°; C2 on C9 equatorial | 5.50

**O=C(Oc1c[nH]nn1)c1nnc(C(=O)[C@]23CCNC[C@H]2CN3)[nH]1**

1: O1-C2-O3-C4 0°; C2-O3-C4-C5 0°; O1-C2-C9-N10 180°; N11-C12-C13-O14 -173°; C12-C13-C15-C16 -75° | 0.00
2: O1-C2-O3-C4 1°; C2-O3-C4-C5 4°; O1-C2-C9-N10 -179°; N11-C12-C13-O14 12°; C12-C13-C15-C16 -161°; hydrogen bond N23-H···N22 1.97 Å | 1.18
3: O1-C2-O3-C4 1°; C2-O3-C4-C5 -2°; O1-C2-C9-N10 -1°; N11-C12-C13-O14 176°; C12-C13-C15-C16 -79° | 1.34
4: O1-C2-O3-C4 4°; C2-O3-C4-C5 -103°; O1-C2-C9-N10 176°; N11-C12-C13-O14 -173°; C12-C13-C15-C16 -75° | 1.47
5: O1-C2-O3-C4 0°; C2-O3-C4-C5 -3°; O1-C2-C9-N10 179°; N11-C12-C13-O14 180°; C12-C13-C15-C16 -168°; hydrogen bond N22-H···N11 2.19 Å | 2.74